Reaction thermochemistry (calculated, gas phase, 298.15 K, ±0.6 kcal/mol)

reaction: type, heat of reaction (kcal/mol), ΔG (kcal/mol)
- CSC=CCS(C)=O + bromine (BrBr) → CSC(Br)C(Br)CS(C)=O: addition of bromine to the C=C bond, -24.5, -12.9
- CN(C)c1ccc(C2CC2)cc1 + hydrogen ([H][H]) → CC(C)c1ccc(N(C)C)cc1: opening of the three-membered ring with hydrogen, -36.7, -28.9
- ClCCCCCCl + water (O) → OCCCCCCl + hydrogen chloride (Cl): exchange of chlorine for hydroxyl, 6.2, 6.8
- C=COC(=O)C[SiH3] + water (O) → vinyl alcohol (C=CO) + O=C(O)C[SiH3]: hydrolysis of the C(=O)-O bond, 0.9, 0.2